**Calculated conformers of O=C(C[C@]12CCNCS[C@@H]1CCCO2)[C@]12CCC[C@H]1CNCC2 (gas phase, atoms numbered as in the SMILES, hydrogens last, ±0.4 kJ/mol)**

conformer	shape	relative energy (kJ/mol)
1	O1-C2-C3-C4 -33°; C2-C3-C4-C5 51°; O1-C2-C15-C16 -129°; C3 on C4 axial; C5 on C4 equatorial; S9 on C10 equatorial; C2 on C15 axial; C16 on C15 equatorial; C18 on C19 axial; hydrogen bond N7-H···O1 2.14 Å	0.00
2	O1-C2-C3-C4 -49°; C2-C3-C4-C5 51°; O1-C2-C15-C16 53°; C3 on C4 axial; C5 on C4 equatorial; S9 on C10 equatorial; C2 on C15 axial; C16 on C15 equatorial; C18 on C19 axial; hydrogen bond N7-H···O1 2.12 Å	2.28
3	O1-C2-C3-C4 0°; C2-C3-C4-C5 -58°; O1-C2-C15-C16 82°	9.03
4	O1-C2-C3-C4 20°; C2-C3-C4-C5 -65°; O1-C2-C15-C16 126°	10.92
5	O1-C2-C3-C4 -43°; C2-C3-C4-C5 -64°; O1-C2-C15-C16 113°; C3 on C4 axial; C5 on C4 equatorial; S9 on C10 equatorial; C2 on C15 axial; C16 on C15 equatorial; C18 on C19 axial	13.41